Computed isomers (isolated molecules, 298.15 K, from a machine-learned potential, ±0.016 eV):

C11H13N3O3:

{"isomer": "O=C(O)[C@@]1(/C=N/c2cccnn2)CC[C@H]1CO", "delta_h_relative_to_the_lowest_isomer_listed_ev": 0.101}
{"isomer": "O=C(O)[C@@]1(/C=N\\c2cccnn2)CC[C@@H]1CO", "delta_h_relative_to_the_lowest_isomer_listed_ev": 0.096}
{"isomer": "O=C(O)[C@@]1(/C=N\\c2cccnn2)CC[C@H]1CO", "delta_h_relative_to_the_lowest_isomer_listed_ev": 0.060}
{"isomer": "O=C(O)[C@@]1(/C=N/c2cccnn2)CC[C@@H]1CO", "delta_h_relative_to_the_lowest_isomer_listed_ev": 0.000}

C4H6N2O2:

{"isomer": "C#CCN(C)[N+](=O)[O-]", "delta_h_relative_to_the_lowest_isomer_listed_ev": 4.758}
{"isomer": "CO[C@@H](CC#N)N=O", "delta_h_relative_to_the_lowest_isomer_listed_ev": 2.659}
{"isomer": "N#C[C@@H](CCO)N=O", "delta_h_relative_to_the_lowest_isomer_listed_ev": 2.426}
{"isomer": "N#CC[C@@H](CO)N=O", "delta_h_relative_to_the_lowest_isomer_listed_ev": 2.244}
{"isomer": "N#CCN(C=O)CO", "delta_h_relative_to_the_lowest_isomer_listed_ev": 0.000}

C8H18N2:

{"isomer": "CC(C)C/C=N/CN(C)C", "delta_h_relative_to_the_lowest_isomer_listed_ev": 0.153}
{"isomer": "CN1CCC[C@@H](N(C)C)C1", "delta_h_relative_to_the_lowest_isomer_listed_ev": 0.052}
{"isomer": "CN(/C=C\\N)CC(C)(C)C", "delta_h_relative_to_the_lowest_isomer_listed_ev": 0.000}